Enthalpies of isomers, computed (gas phase, 298.15 K)

C9H11NO2 (±0.5 kcal/mol):

| isomer | ΔH relative to the lowest isomer listed (kcal/mol) |
| --- | --- |
| CNC(=O)c1cccc(OC)c1 | 0.0 |
| COc1cccc(C(=O)CN)c1 | 11.7 |

C8H17N (±0.19 kcal/mol):

| isomer | ΔH relative to the lowest isomer listed (kcal/mol) |
| --- | --- |
| C/N=C(\C)CC(C)(C)C | 0.0 |
| C/N=C(/C)CC(C)(C)C | 0.8 |

C10H14O (±0.5 kcal/mol):

| isomer | ΔH relative to the lowest isomer listed (kcal/mol) |
| --- | --- |
| OCCCCc1ccccc1 | 0.0 |
| COCCc1cccc(C)c1 | 6.8 |
| C=C(C)[C@@H]1C=C[C@H](OC)C=C1 | 41.7 |
| C=CCCC(=C=O)C1CCC1 | 50.9 |
| C=C(C#CC)CO/C=C/CC | 67.7 |